Calculated conformers of CC(=O)O[C@@H](Cl)CCC1CCC1 (gas phase, atoms numbered as in the SMILES, hydrogens last, machine-learned potential, ±0.1 kcal/mol)

conformer	shape	ΔE (kcal/mol)
1	C1-C2-O4-C5 -176°; C2-O4-C5-Cl6 85°; O4-C5-C7-C8 65°; C5-C7-C8-C9 178°; C7-C8-C9-C10 -67°	0.00
2	C1-C2-O4-C5 -175°; C2-O4-C5-Cl6 85°; O4-C5-C7-C8 66°; C5-C7-C8-C9 -180°; C7-C8-C9-C10 173°	0.02
3	C1-C2-O4-C5 -175°; C2-O4-C5-Cl6 89°; O4-C5-C7-C8 60°; C5-C7-C8-C9 57°; C7-C8-C9-C10 61°	0.06
4	C1-C2-O4-C5 -178°; C2-O4-C5-Cl6 86°; O4-C5-C7-C8 75°; C5-C7-C8-C9 -68°; C7-C8-C9-C10 -165°	1.09
5	C1-C2-O4-C5 -178°; C2-O4-C5-Cl6 148°; O4-C5-C7-C8 176°; C5-C7-C8-C9 -177°; C7-C8-C9-C10 -67°	1.26